# Proton affinity by substituent (computed, isolated molecules, 298.15 K, ±2 kJ/mol)

substituent	molecule	product	proton affinity (kJ/mol)
bromo	O=C(Br)CB(O)O	OB(O)CC(=[OH+])Br	787.8
cyanomethyl	N#CCC(=O)CB(O)O	N#CCC(=[OH+])CB(O)O	801.0
H	O=CCB(O)O	OB(O)CC=[OH+]	819.4
chloromethyl	O=C(CCl)CB(O)O	OB(O)CC(=[OH+])CCl	829.7
hydroxy	O=C(O)CB(O)O	OB(O)CC(O)=[OH+]	831.9
methylthio	CSC(=O)CB(O)O	CSC(=[OH+])CB(O)O	832.0
4-nitrophenyl	O=C(CB(O)O)c1ccc([N+](=O)[O-])cc1	O=[N+]([O-])c1ccc(C(=[OH+])CB(O)O)cc1	847.4
methyl	CC(=O)CB(O)O	CC(=[OH+])CB(O)O	852.0
methoxy	COC(=O)CB(O)O	COC(=[OH+])CB(O)O	856.5
phenoxy	O=C(CB(O)O)Oc1ccccc1	OB(O)CC(=[OH+])Oc1ccccc1	860.6
vinyl	C=CC(=O)CB(O)O	C=CC(=[OH+])CB(O)O	862.2
carboxymethyl	O=C(O)CC(=O)CB(O)O	O=C(O)CC(=[OH+])CB(O)O	871.4
2-hydroxyethyl	O=C(CCO)CB(O)O	OCCC(=[OH+])CB(O)O	887.1